Binding of pairs of molecules, computed (isolated molecules, best geometry found, against the relaxed molecules far apart, from a machine-learned potential, ±0.1 kcal/mol):

| pair | interaction energy (kcal/mol) | closest contact |
| --- | --- | --- |
| [OH-] with N#N | -4.6 | O···N 2.83 Å |
| OCC(F)(F)F with C1CCOC1 | -9.4 | H···O 1.78 Å |
| S=CCCCl with C#C | -3.1 | H···H 2.60 Å |
| S=CC1CCC1 with FC(F)F | -3.6 | H···F 2.67 Å |
| C[SiH2]CN with CC=O | -4.5 | H···H 2.71 Å |
| SC(Cl)Cl with c1ccccc1 | -5.8 | H···C 2.60 Å |
| C=O with C1CCCC1 | -1.9 | H···H 2.44 Å |
| N[C@@H](Cl)CO with C=O | -5.4 | H···O 2.08 Å |
| COC=O with C1CCOC1 | -4.7 | H···O 2.28 Å |
| CC(C)(C)CS with CN(C)C | -5.4 | H···N 2.12 Å |
| COCC1CC1 with c1ccoc1 | -3.3 | O···H 2.33 Å |
| [Cl-] with O=C=O | -7.6 | Cl···C 2.92 Å |

4
[OH-] and N#N, interaction energy -4.6 kcal/mol
O 0.6847 -0.8832 -0.2630
H 1.2626 -1.6218 -0.4843
N -0.7973 1.5213 -0.0712
N -1.1500 0.9837 0.8185

22
OCC(F)(F)F and C1CCOC1, interaction energy -9.4 kcal/mol
O -1.2425 2.1289 -0.2615
C -1.9126 1.5904 0.8334
C -2.6074 0.2890 0.4941
F -1.7303 -0.6527 0.1064
F -3.4963 0.4241 -0.4869
F -3.2522 -0.1891 1.5669
H -0.3951 1.6647 -0.3671
H -1.2560 1.3861 1.6834
H -2.6841 2.2891 1.1518
C 1.5570 -1.1861 0.6215
C 1.1484 -1.6473 -0.7880
C 0.9593 -0.3346 -1.5679
O 1.1019 0.7272 -0.6178
C 1.9911 0.2512 0.3872
H 2.3468 -1.7962 1.0538
H 0.6989 -1.2063 1.2904
H 1.9272 -2.2536 -1.2459
H 0.2344 -2.2336 -0.7643
H 1.7211 -0.2196 -2.3415
H -0.0240 -0.2330 -2.0186
H 3.0205 0.3001 0.0176
H 1.8939 0.9013 1.2529

14
S=CCCCl and C#C, interaction energy -3.1 kcal/mol
S 1.6448 0.5962 2.1612
C 0.0921 0.8666 1.8035
C -0.4571 1.0318 0.4223
C -1.3478 -0.1332 0.0171
Cl -2.8117 -0.2276 1.0401
H -0.6386 0.9182 2.6073
H 0.3597 1.1018 -0.2950
H -1.0436 1.9526 0.3807
H -1.6866 -0.0160 -1.0069
H -0.8278 -1.0811 0.1163
C 1.8975 -1.0426 -1.2923
C 1.4602 -1.4648 -2.3316
H 2.2688 -0.6572 -0.3710
H 1.0901 -1.8448 -3.2514